Electron affinities of radicals (calculated, isolated molecules, 298.15 K, from a machine-learned potential, ±0.5 kcal/mol)

radical: anion | electron affinity (kcal/mol)
CC(=O)[CH]N1C=CCC1: CC(=O)[CH-]N1C=CCC1 | 32.7
[CH2]C(=O)CN1C=CCC1: [CH2-]C(=O)CN1C=CCC1 | 45.5
COC(=O)C1[CH]C(=O)OC1: COC(=O)C1[CH-]C(=O)OC1 | 48.2
CC(C[S])CC1CC1: CC(C[S-])CC1CC1 | 48.7
COC(=O)[C]1COC(=O)C1: COC(=O)[C-]1COC(=O)C1 | 49.1